A distorted molecule, calculated positions (Å) and forces (eV/Å, ±0.009). Atoms in the order of the SMILES, hydrogens last

**CC(=S)CCl**

Energy above the relaxed shape: 2.347 eV

atom,x (Å),y (Å),z (Å),Fx (eV/Å),Fy (eV/Å),Fz (eV/Å)
C1,0.126,-1.126,-0.556,-4.308,1.493,-8.422
C2,0.541,0.237,-0.282,-2.651,2.054,1.508
S3,1.527,1.095,-1.203,0.699,0.338,-0.274
C4,-0.282,1.080,0.877,0.955,-4.977,-0.436
Cl5,-0.194,-0.288,2.312,-0.239,1.685,-0.918
H6,-1.205,-1.179,-0.916,3.445,0.674,1.551
H7,0.165,-1.877,0.066,0.670,-3.466,3.512
H8,0.409,-1.446,-1.696,0.189,0.622,3.004
H9,-1.370,1.240,0.772,0.942,0.103,-0.260
H10,0.397,1.823,1.151,0.297,1.473,0.734